## Reaction enthalpies from bond strengths, calculated (isolated molecules, 298.15 K, bond dissociation enthalpies in kJ/mol, machine-learned potential, ±3 kJ/mol)

NC(=O)c1cc2ccc(F)cc2o1 + chlorine, ClCl -> Fc1ccc2cc(Cl)oc2c1 + NC(=O)Cl: ΔH -76 kJ/mol
  broken: C-C in NC(=O)c1cc2ccc(F)cc2o1 459, Cl-Cl in chlorine, ClCl 242
  formed: C-Cl in Fc1ccc2cc(Cl)oc2c1 424, C-Cl in NC(=O)Cl 353